Reaction thermochemistry (calculated, isolated molecules, 298.15 K, from a machine-learned potential, ±3 kJ/mol)

reaction	reaction enthalpy (kJ/mol)
CC(=O)OCC(N)CS + ClCl (chlorine) -> CC(=O)OCC(N)C(S)Cl + Cl (hydrogen chloride)	-121
CC(=O)OCC(N)CS + ClCl (chlorine) -> CC(=O)OCC(N)(Cl)CS + Cl (hydrogen chloride)	-142
CC(=O)OCC(N)CS + C (methane) -> CCOC(C)=O (ethyl acetate) + NCCS	23
CC(=O)OCC(N)CS + C (methane) -> CC(=O)OCC(C)N + CS (methanethiol)	15
CC(=O)OCC(N)CS + O (water) -> CC(=O)O (acetic acid) + NC(CO)CS	11
CC#CC=C=CBr + Cl (hydrogen chloride) -> CC#CC=C=CCl + Br (hydrogen bromide)	10
CC#CC=C=CBr + O (water) -> CC#CC(O)C=CBr	-78
CC#CC=C=CBr + C=CC=C (1,3-butadiene) -> CC#CC=C1CC=CCC1Br	-248
CC#CC=C=CBr + C (methane) -> C#CC (propyne) + CC=C=CBr	23
CC#CC=C=CBr + BrBr (bromine) -> CC#CC(Br)C(Br)=CBr	-142
CC#CC=C=CBr + BrBr (bromine) -> CC#CC=C(Br)C(Br)Br	-158
CC#CC=C=CBr + [H][H] (hydrogen) -> CC#CCC=CBr	-169
CC#CC=C=CBr + C=CC=C (1,3-butadiene) -> CC#CC1CC=CCC1=CBr	-223
OCCc1nnco1 + C (methane) -> CCO (ethanol) + Cc1nnco1	18
OCCc1nnco1 + ClCl (chlorine) -> OCC(Cl)c1nnco1 + Cl (hydrogen chloride)	-109
OCCc1nnco1 + ClCl (chlorine) -> OC(Cl)Cc1nnco1 + Cl (hydrogen chloride)	-138
OCCc1nnco1 -> O=CCc1nnco1 + [H][H] (hydrogen)	92
OCCc1nnco1 + C (methane) -> CCc1nnco1 + CO (methanol)	33
OCCc1nnco1 + ClCl (chlorine) -> OCCc1nnc(Cl)o1 + Cl (hydrogen chloride)	-102
OCCc1nnco1 + O[N+](=O)[O-] (nitric acid) -> O=[N+]([O-])c1nnc(CCO)o1 + O (water)	-65
OCCc1nnco1 -> C=Cc1nnco1 + O (water)	41
COCC#CCC(C)C + C (methane) -> C#CCOC (methoxymethylacetylene) + CCC(C)C	33
COCC#CCC(C)C + [H][H] (hydrogen) -> COCC=CCC(C)C	-168
COCC#CCC(C)C + ClCl (chlorine) -> COCC#CCC(C)(C)Cl + Cl (hydrogen chloride)	-140
COCC#CCC(C)C + ClCl (chlorine) -> COC(Cl)C#CCC(C)C + Cl (hydrogen chloride)	-131